Isomers, calculated (isolated molecules, 298.15 K, from a machine-learned potential, ±0.2 kcal/mol)

C12H15F

isomer: ΔH relative to the lowest isomer listed (kcal/mol)
C/C(=C\C(C)C)c1ccc(F)cc1: 0.3
C/C(=C/C(C)C)c1ccc(F)cc1: 0.0

C9H7N7O5S

O=C(NC#Cc1n[nH]c(S(=O)(=O)N/C=N/O)n1)c1cnoc1: 4.7
O=C(NC#Cc1n[nH]c(S(=O)(=O)N/C=N\O)n1)c1cnoc1: 0.0

C6H6N4O3

COC(=O)c1cnnnc1/C=N/O: 0.0
COC(=O)c1cnnnc1/C=N\O: 0.9

C15H23N

CC(C)(C)[C@@H]1CC[C@H]2c3c[nH]cc3CC[C@H]12: 7.4
CC(C)(C)[C@@H]1CC[C@@H]2c3c[nH]cc3CC[C@H]21: 3.4
CC(C)(C)[C@@H]1CC[C@@H]2c3c[nH]cc3CC[C@@H]21: 4.1
CC(C)(C)[C@@H]1CC[C@H]2c3c[nH]cc3CC[C@@H]12: 0.0

C20H29NO

CC(C)(CCC(=O)[C@@]12CCCC[C@@H]1CCC2)c1ccncc1: 0.0
CC(C)(CCC(=O)[C@@]12CCCC[C@H]1CCC2)c1ccncc1: 2.8

C11H15N

N[C@@H]1CC[C@@H]1Cc1ccccc1: 2.1
N[C@@H]1CC[C@H]1Cc1ccccc1: 0.0